Calculated reaction enthalpies from bond strengths (gas phase, 298.15 K, bond dissociation enthalpies in kJ/mol, ±2 kJ/mol)

CCc1cc(CC)on1 + BrBr (bromine) → Br (hydrogen bromide) + CCc1cc(C(C)Br)on1; broken H-C in CCc1cc(CC)on1 364, Br-Br in BrBr (bromine) 192; formed H-Br in Br (hydrogen bromide) 365, C-Br in CCc1cc(C(C)Br)on1 233; ΔH 556 - 598 = -42 kJ/mol